Computed proton affinities of O=C(O)CNCCl (isolated molecules, 298.15 K, ±1.8 kJ/mol)

ion formed: atom; proton affinity (kJ/mol)
- O=C(O)C[NH2+]CCl: N; 868
- OC(=[OH+])CNCCl: O; 820